Distorted molecules: computed positions (Å), relaxed positions (Å), forces (kcal/mol/Å, ±0.2) and work on the way back, half of force times distance (kcal/mol); atoms in the order of the SMILES, hydrogens last

N#CCC1C=COC=C1

atom x y z x0 y0 z0 Fx Fy Fz work
N1 2.357 -1.856 2.099 2.344 -1.852 2.129 -43.4 78.9 -18.2 0.2
C2 1.752 -0.863 1.818 1.724 -0.931 1.807 27.9 -78.5 5.1 2.3
C3 0.898 0.263 1.291 0.936 0.210 1.342 17.1 -53.4 88.9 4.0
C4 0.616 0.129 -0.103 0.613 0.097 -0.164 -53.9 -28.4 -95.8 3.5
C5 -0.243 -1.135 -0.494 -0.231 -1.109 -0.452 -9.6 45.6 10.5 0.8
C6 -1.491 -1.028 -1.007 -1.460 -1.022 -0.956 40.8 15.5 23.8 1.3
O7 -2.052 0.184 -1.314 -2.087 0.144 -1.300 -41.9 -28.0 -2.1 1.3
C8 -1.398 1.334 -1.060 -1.349 1.279 -1.130 43.9 -43.4 -9.0 2.6
C9 -0.127 1.302 -0.647 -0.115 1.321 -0.632 2.9 59.3 17.3 0.7
H10 1.469 1.074 1.623 1.499 1.124 1.538 13.3 45.2 -4.6 1.5
H11 0.004 0.245 1.917 0.010 0.257 1.913 -3.6 2.3 -4.3 0.0
H12 1.493 0.031 -0.705 1.572 0.010 -0.684 24.8 0.5 -1.2 1.0
H13 0.207 -2.056 -0.249 0.157 -2.093 -0.230 1.5 -24.7 2.1 0.4
H14 -2.145 -1.875 -1.119 -2.089 -1.873 -1.156 -3.6 3.4 -9.7 0.1
H15 -1.910 2.134 -1.509 -1.891 2.150 -1.463 -9.6 25.1 -0.6 0.1
H16 0.356 2.302 -0.552 0.368 2.286 -0.562 -6.7 -19.2 -2.1 0.1

Sum of the work: 19.7 kcal/mol. Energy above the relaxed shape: 19.7 kcal/mol

FC(F)C=C=Cc1ccco1

atom x y z x0 y0 z0 Fx Fy Fz work
F1 3.247 -0.932 -2.021 3.247 -0.932 -2.021 -0.1 0.3 0.2 0.0
C2 2.659 0.290 -1.932 2.659 0.290 -1.932 0.0 -0.1 -0.5 0.0
F3 3.564 1.187 -2.410 3.564 1.187 -2.410 -0.2 -0.1 0.3 0.0
C4 2.336 0.598 -0.509 2.336 0.598 -0.509 0.4 0.0 -0.4 0.0
C5 1.118 0.877 -0.133 1.118 0.877 -0.133 -3.2 -1.0 1.4 0.0
C6 -0.113 1.165 0.225 -0.113 1.165 0.225 -4.1 3.4 1.1 0.0
C7 -1.095 0.193 0.654 -1.095 0.193 0.654 140.5 -32.4 -44.9 0.0
C8 -2.274 0.151 1.063 -2.381 0.337 1.081 -204.3 288.2 41.6 38.1
C9 -2.852 -0.979 1.375 -2.852 -0.979 1.375 -17.5 -118.7 17.9 0.0
C10 -1.821 -1.815 1.104 -1.821 -1.815 1.104 15.0 -29.7 -2.1 0.0
O11 -0.740 -1.119 0.663 -0.740 -1.119 0.663 26.1 -41.6 -4.7 0.0
H12 1.786 0.303 -2.580 1.786 0.303 -2.580 0.0 -0.1 -0.1 0.0
H13 3.162 0.574 0.191 3.162 0.574 0.191 0.2 0.0 0.3 0.0
H14 -0.436 2.197 0.210 -0.436 2.197 0.210 -0.2 0.7 0.0 0.0
H15 -2.915 1.266 1.175 -2.915 1.266 1.175 43.3 -74.9 -7.7 0.0
H16 -3.824 -1.264 1.739 -3.824 -1.264 1.739 1.4 7.5 -1.3 0.0
H17 -1.697 -2.879 1.169 -1.697 -2.879 1.169 2.8 -1.6 -0.9 0.0

Sum of the work: 38.1 kcal/mol. Energy above the relaxed shape: 39.8 kcal/mol

C=C[C@@H](S)O/C=C/C#N

atom x y z x0 y0 z0 Fx Fy Fz work
C1 -1.322 -2.492 1.005 -1.317 -2.457 1.006 29.6 41.8 -7.4 0.8
C2 -0.940 -1.815 -0.097 -0.937 -1.820 -0.097 -1.4 -7.7 22.5 0.0
C3 -0.010 -0.659 -0.120 0.014 -0.673 -0.085 22.2 4.0 33.7 0.8
S4 1.611 -1.104 -0.886 1.596 -1.088 -0.876 -11.9 3.9 4.1 0.1
O5 -0.635 0.432 -0.747 -0.648 0.412 -0.731 -16.3 -3.8 -9.5 0.1
C6 -0.200 1.675 -0.526 -0.171 1.650 -0.541 28.4 -7.8 1.5 0.5
C7 0.911 2.026 0.159 0.906 2.017 0.171 -14.4 11.4 -2.4 0.0
C8 1.221 3.422 0.266 1.225 3.402 0.276 -8.3 -48.3 -2.6 0.5
N9 1.517 4.520 0.379 1.496 4.524 0.373 9.7 41.5 3.4 0.0
H10 -0.950 -2.163 1.981 -0.954 -2.159 1.980 -5.9 -6.3 -7.0 0.0
H11 -1.962 -3.323 0.940 -1.996 -3.296 0.962 -13.8 -18.7 -0.2 0.0
H12 -1.258 -2.113 -1.059 -1.304 -2.114 -1.074 -11.6 -9.0 -20.9 0.4
H13 0.244 -0.370 0.922 0.261 -0.393 0.941 -1.2 -3.9 -11.0 -0.1
H14 1.032 -1.717 -1.917 1.045 -1.707 -1.926 1.4 -2.3 -4.2 0.0
H15 -0.772 2.388 -1.081 -0.784 2.383 -1.045 -6.7 6.7 0.5 0.0
H16 1.566 1.339 0.664 1.567 1.323 0.664 0.4 -1.7 -0.4 0.0

Sum of the work: 3.2 kcal/mol. Energy above the relaxed shape: 3.1 kcal/mol

C=C[C@@H](C(C)C)[S@](C)=O

atom x y z x0 y0 z0 Fx Fy Fz work
C1 -2.439 0.610 -0.180 -2.446 0.588 -0.205 43.0 -16.3 -15.9 0.2
C2 -1.154 0.505 -0.660 -1.196 0.542 -0.665 -66.9 -0.9 48.4 1.3
C3 0.030 0.101 0.135 -0.020 0.119 0.148 -34.8 -3.6 21.0 1.0
C4 0.786 -1.081 -0.459 0.725 -1.083 -0.456 -44.8 -12.2 -10.6 1.4
C5 1.873 -1.564 0.443 1.882 -1.535 0.428 14.7 9.1 14.8 0.1
C6 -0.250 -2.204 -0.684 -0.239 -2.243 -0.685 15.1 0.7 7.8 0.1
S7 1.126 1.490 0.257 1.177 1.512 0.268 55.9 1.5 2.5 1.5
C8 0.141 2.671 1.038 0.077 2.717 1.013 -79.5 59.6 -39.1 4.4
O9 1.424 1.969 -1.119 1.439 1.962 -1.123 -8.0 -1.4 1.1 -0.1
H10 -2.700 0.268 0.807 -2.683 0.304 0.812 1.9 1.8 7.3 0.1
H11 -3.274 0.875 -0.814 -3.265 0.902 -0.837 4.1 4.5 -2.9 0.1
H12 -1.003 0.802 -1.637 -0.977 0.833 -1.686 12.5 12.0 -45.5 1.5
H13 -0.332 -0.141 1.174 -0.318 -0.106 1.178 13.1 3.8 -16.3 0.1
H14 1.147 -0.764 -1.448 1.123 -0.759 -1.422 6.1 -2.2 7.3 0.0
H15 1.525 -1.880 1.465 1.514 -1.838 1.411 2.9 6.6 -24.2 0.8
H16 2.403 -2.382 -0.034 2.381 -2.394 -0.020 3.0 -2.7 3.3 0.0
H17 2.551 -0.713 0.555 2.625 -0.754 0.572 7.5 -9.8 7.5 0.5
H18 0.275 -3.055 -1.049 0.298 -3.101 -1.089 10.3 -15.7 -18.9 0.9
H19 -0.612 -2.591 0.260 -0.698 -2.549 0.258 -10.8 9.1 9.3 0.6
H20 -1.071 -1.964 -1.347 -1.037 -1.980 -1.375 -1.2 2.8 0.0 0.0
H21 -0.799 2.951 0.317 -0.758 2.911 0.346 49.5 -17.3 35.8 1.9
H22 0.661 3.637 1.179 0.668 3.617 1.160 4.2 -18.6 -3.1 0.2
H23 -0.300 2.368 1.971 -0.271 2.339 1.973 2.1 -10.5 10.2 0.2

Sum of the work: 16.7 kcal/mol. Energy above the relaxed shape: 17.2 kcal/mol